**Calculated conformers (isolated molecules, atoms numbered as in the SMILES, hydrogens last, from a machine-learned potential, ±0.4 kJ/mol)**

**CP(C)[C@@H](O)/C=C/C(=O)c1ccco1**

conformer	shape	energy above the lowest (kJ/mol)
1	C1-P2-C4-O5 178°; P2-C4-O5-H22 -46°; P2-C4-C6-C7 -111°; C6-C7-C8-O9 -1°; C7-C8-C10-C11 -180°	0.00
2	C1-P2-C4-O5 178°; P2-C4-O5-H22 -45°; P2-C4-C6-C7 -113°; C6-C7-C8-O9 -3°; C7-C8-C10-C11 0°	3.46
3	C1-P2-C4-O5 -170°; P2-C4-O5-H22 -179°; P2-C4-C6-C7 -102°; C6-C7-C8-O9 2°; C7-C8-C10-C11 -179°	4.68
4	C1-P2-C4-O5 -53°; P2-C4-O5-H22 176°; P2-C4-C6-C7 103°; C6-C7-C8-O9 1°; C7-C8-C10-C11 -180°	5.99
5	C1-P2-C4-O5 70°; P2-C4-O5-H22 56°; P2-C4-C6-C7 107°; C6-C7-C8-O9 1°; C7-C8-C10-C11 180°	6.41

**CP(C)[C@@H](O)/C=C\C(=O)c1ccco1**

conformer	shape	energy above the lowest (kJ/mol)
1	C1-P2-C4-O5 -53°; P2-C4-O5-H22 83°; P2-C4-C6-C7 -106°; C6-C7-C8-O9 11°; C7-C8-C10-C11 5°; hydrogen bond O5-H···O9 1.72 Å	0.00
2	C1-P2-C4-O5 67°; P2-C4-O5-H22 72°; P2-C4-C6-C7 -83°; C6-C7-C8-O9 -7°; C7-C8-C10-C11 -178°; hydrogen bond O5-H···O9 1.74 Å	2.02
3	C1-P2-C4-O5 -74°; P2-C4-O5-H22 -50°; P2-C4-C6-C7 95°; C6-C7-C8-O9 -10°; C7-C8-C10-C11 180°	2.29
4	C1-P2-C4-O5 -176°; P2-C4-O5-H22 -50°; P2-C4-C6-C7 96°; C6-C7-C8-O9 -11°; C7-C8-C10-C11 -1°	7.31
5	C1-P2-C4-O5 -46°; P2-C4-O5-H22 -167°; P2-C4-C6-C7 163°; C6-C7-C8-O9 23°; C7-C8-C10-C11 5°; hydrogen bond O5-H···O9 1.95 Å	7.86